Geometry, computed (gas phase, Å, at the energy minimum):

NC(=O)/C=C/CS, C4H7NOS

14
NC(=O)/C=C/CS
C -0.1411 0.6632 -0.6196
H 0.8870 -1.0513 0.0442
H 1.6996 2.4206 0.6161
C -1.2222 -1.0576 0.7475
O -2.3119 -0.5176 0.7656
H -1.7266 -2.6444 1.9224
S 1.4508 2.8973 -0.6083
H 1.8600 0.6433 -1.3836
H 0.7052 1.5464 -2.3663
C -0.0458 -0.4984 0.0286
N -0.9849 -2.2378 1.3836
H -0.0728 -2.6484 1.4128
H -1.0891 1.1877 -0.5984
C 0.9917 1.2970 -1.3447

Rotational constants (GHz): 6.451, 0.799, 0.768

O=C(O)/C=C\CS, C4H6O2S

13
O=C(O)/C=C\CS
S 2.6292 -0.2152 -0.4402
H 1.8699 0.3864 -1.3629
H 0.3661 -2.0465 0.9094
O -2.5293 0.7580 -0.8462
H -2.6428 1.6516 -1.1934
C 0.2338 -1.0149 0.6066
H 1.8988 -0.4141 1.7856
C -1.2251 0.6461 -0.5199
C 1.3807 -0.1020 0.8814
H -1.6902 -1.4398 -0.1254
H 1.0719 0.9319 0.9787
C -0.9212 -0.6940 0.0086
O -0.4417 1.5523 -0.6823

Rotational constants (GHz): 4.864, 1.172, 1.025

O=C(O)C/C=C/CS, C5H8O2S

16
O=C(O)C/C=C/CS
C 0.1369 0.1131 -0.5943
H -2.6868 -3.1217 0.1154
S 2.3982 1.6680 1.9687
H -1.9703 0.2158 -0.1902
H -1.5790 -0.4155 -1.7720
H 2.1882 0.3583 2.1401
C 0.4468 1.2184 0.0817
H 2.5315 1.1544 -0.3889
O -2.6836 -2.2066 -0.1923
C -1.2563 -0.4076 -0.7273
C -1.3902 -1.8251 -0.2334
H 0.9211 -0.4662 -1.0678
O -0.4865 -2.5548 0.0748
C 1.8417 1.7182 0.2350
H -0.3298 1.7810 0.5890
H 1.9181 2.7703 -0.0386

Rotational constants (GHz): 4.195, 0.599, 0.562

O=C/C=C/CS, C4H6OS

12
O=C/C=C/CS
C -1.1832 0.3244 -1.0153
H -0.6640 -1.2274 0.4529
C -0.2501 -0.3963 -0.1091
S -2.5669 1.0633 -0.0930
H -0.6675 1.0870 -1.5935
H 1.4923 0.7689 -0.4529
H -1.8116 1.8335 0.6974
C 1.0317 -0.0582 0.0729
C 1.8738 -0.8132 1.0067
O 3.0415 -0.5694 1.2146
H 1.3666 -1.6455 1.5274
H -1.6625 -0.3670 -1.7080

Rotational constants (GHz): 12.450, 0.958, 0.935